Conformers (computed, gas phase, atoms numbered as in the SMILES, hydrogens last, ±0.1 kcal/mol)

C=C/C=C\C=C\c1ccc(N)cc1

conformer: shape, energy above the lowest (kcal/mol)
1: C1-C2-C3-C4 -179°; C3-C4-C5-C6 180°; C5-C6-C7-C8 -2°; C9-C10-N11-H23 157°, 0.00
2: C1-C2-C3-C4 -41°; C3-C4-C5-C6 175°; C5-C6-C7-C8 -5°; C9-C10-N11-H23 157°, 3.05
3: C1-C2-C3-C4 174°; C3-C4-C5-C6 -39°; C5-C6-C7-C8 -12°; C9-C10-N11-H23 -27°, 3.42
4: C1-C2-C3-C4 -173°; C3-C4-C5-C6 39°; C5-C6-C7-C8 10°; C9-C10-N11-H23 -27°, 3.43

C=C/C=C\C=C/c1ccc([N+](=O)[O-])cc1

1: C1-C2-C3-C4 -180°; C3-C4-C5-C6 -173°; C5-C6-C7-C8 38°; C9-C10-N11-O12 -1°, 0.00
2: C1-C2-C3-C4 37°; C3-C4-C5-C6 -168°; C5-C6-C7-C8 -148°; C9-C10-N11-O12 -179°, 2.38
3: C1-C2-C3-C4 174°; C3-C4-C5-C6 -50°; C5-C6-C7-C8 -37°; C9-C10-N11-O12 -179°, 2.68
4: C1-C2-C3-C4 -45°; C3-C4-C5-C6 177°; C5-C6-C7-C8 -137°; C9-C10-N11-O12 -1°, 3.79

C=C/C=C\C=C\c1ccc([N+](=O)[O-])cc1

1: C1-C2-C3-C4 -180°; C3-C4-C5-C6 -180°; C5-C6-C7-C8 0°; C9-C10-N11-O12 -180°, 0.00
2: C1-C2-C3-C4 -42°; C3-C4-C5-C6 174°; C5-C6-C7-C8 176°; C9-C10-N11-O12 -179°, 2.87
3: C1-C2-C3-C4 174°; C3-C4-C5-C6 -40°; C5-C6-C7-C8 165°; C9-C10-N11-O12 -2°, 3.41

C=CC/C=C/C=C/C=C/B(O)O

1: C1-C2-C3-C4 -118°; C2-C3-C4-C5 -120°; C4-C5-C6-C7 179°; C6-C7-C8-C9 180°; C8-C9-B10-O11 -180°, 0.00
2: C1-C2-C3-C4 118°; C2-C3-C4-C5 118°; C4-C5-C6-C7 -179°; C6-C7-C8-C9 -180°; C8-C9-B10-O11 -4°, 0.43
3: C1-C2-C3-C4 121°; C2-C3-C4-C5 -119°; C4-C5-C6-C7 -180°; C6-C7-C8-C9 -180°; C8-C9-B10-O11 179°, 0.49

C=CC/C=C/C=C/C=C\B(O)O

1: C1-C2-C3-C4 -116°; C2-C3-C4-C5 -117°; C4-C5-C6-C7 -180°; C6-C7-C8-C9 -180°; C8-C9-B10-O11 0°, 0.00
2: C1-C2-C3-C4 -123°; C2-C3-C4-C5 121°; C4-C5-C6-C7 180°; C6-C7-C8-C9 -180°; C8-C9-B10-O11 0°, 0.52
3: C1-C2-C3-C4 -120°; C2-C3-C4-C5 121°; C4-C5-C6-C7 -180°; C6-C7-C8-C9 176°; C8-C9-B10-O11 148°, 1.63

C=CC/C=C/C=C\C=C/B(O)O

1: C1-C2-C3-C4 -116°; C2-C3-C4-C5 -118°; C4-C5-C6-C7 180°; C6-C7-C8-C9 -180°; C8-C9-B10-O11 -1°, 0.00
2: C1-C2-C3-C4 121°; C2-C3-C4-C5 -120°; C4-C5-C6-C7 179°; C6-C7-C8-C9 -180°; C8-C9-B10-O11 1°, 0.50
3: C1-C2-C3-C4 -117°; C2-C3-C4-C5 -115°; C4-C5-C6-C7 -180°; C6-C7-C8-C9 172°; C8-C9-B10-O11 -34°, 0.76